# Calculated proton affinities (gas phase, 298.15 K, machine-learned potential, ±2 kJ/mol)

## COOC(=O)CC(C)C

ion formed,atom,proton affinity (kJ/mol)
COOC(=[OH+])CC(C)C,O,842.5

## COOC(=O)CC(F)(F)F

ion formed,atom,proton affinity (kJ/mol)
COOC(=[OH+])CC(F)(F)F,O,788.8